Conformers, calculated (gas phase, atoms numbered as in the SMILES, hydrogens last, machine-learned potential, ±0.4 kJ/mol)

CCCO[C@@H]1C[C@@](OC(F)(F)F)(C(C)=O)C[C@H](OC)[C@@H]1O:

| conformer | shape | ΔE (kJ/mol) |
| --- | --- | --- |
| 1 | C1-C2-C3-O4 179°; C2-C3-O4-C5 -174°; C3-O4-C5-C6 -75°; C6-C7-O8-C9 55°; C7-O8-C9-F10 43°; O4 on C5 equatorial; O8 on C7 equatorial; C13 on C7 axial; O18 on C17 equatorial; O21 on C20 axial; hydrogen bond O21-H···O4 2.21 Å | 0.00 |
| 2 | C1-C2-C3-O4 63°; C2-C3-O4-C5 170°; C3-O4-C5-C6 -177°; C6-C7-O8-C9 -175°; C7-O8-C9-F10 -162°; O4 on C5 equatorial; O8 on C7 equatorial; C13 on C7 axial; O18 on C17 equatorial; O21 on C20 axial; hydrogen bond O21-H···O18 2.19 Å | 0.31 |
| 3 | C1-C2-C3-O4 177°; C2-C3-O4-C5 167°; C3-O4-C5-C6 -177°; C6-C7-O8-C9 49°; C7-O8-C9-F10 39°; O4 on C5 equatorial; O8 on C7 equatorial; C13 on C7 axial; O18 on C17 equatorial; O21 on C20 axial; hydrogen bond O21-H···O18 2.27 Å | 3.78 |
| 4 | C1-C2-C3-O4 -179°; C2-C3-O4-C5 -84°; C3-O4-C5-C6 -89°; C6-C7-O8-C9 49°; C7-O8-C9-F10 -82°; O4 on C5 equatorial; O8 on C7 equatorial; C13 on C7 axial; O18 on C17 equatorial; O21 on C20 axial; hydrogen bond O21-H···O18 2.29 Å | 8.77 |
| 5 | C1-C2-C3-O4 59°; C2-C3-O4-C5 118°; C3-O4-C5-C6 -74°; C6-C7-O8-C9 49°; C7-O8-C9-F10 -81°; O4 on C5 equatorial; O8 on C7 equatorial; C13 on C7 axial; O18 on C17 equatorial; O21 on C20 axial | 11.89 |

CC(=O)OCC#CCF:

| conformer | shape | ΔE (kJ/mol) |
| --- | --- | --- |
| 1 | C1-C2-O4-C5 178°; C2-O4-C5-C6 -79° | 0.00 |
| 2 | C1-C2-O4-C5 179°; C2-O4-C5-C6 -79° | 0.43 |
| 3 | C1-C2-O4-C5 179°; C2-O4-C5-C6 180° | 0.73 |
| 4 | C1-C2-O4-C5 179°; C2-O4-C5-C6 179° | 0.89 |
| 5 | C1-C2-O4-C5 179°; C2-O4-C5-C6 -179° | 3.01 |

C=Cc1cc(C2CC2)n[nH]1:

| conformer | shape | ΔE (kJ/mol) |
| --- | --- | --- |
| 1 | C1-C2-C3-C4 179°; C4-C5-C6-C7 142° | 0.00 |
| 2 | C1-C2-C3-C4 -3°; C4-C5-C6-C7 -142° | 0.53 |
| 3 | C1-C2-C3-C4 179°; C4-C5-C6-C7 34° | 1.15 |
| 4 | C1-C2-C3-C4 0°; C4-C5-C6-C7 -35° | 1.82 |

COCC[C@@H](Cl)CCl:

| conformer | shape | ΔE (kJ/mol) |
| --- | --- | --- |
| 1 | C1-O2-C3-C4 -179°; O2-C3-C4-C5 59°; C3-C4-C5-Cl6 64°; C4-C5-C7-Cl8 67° | 0.00 |
| 2 | C1-O2-C3-C4 -177°; O2-C3-C4-C5 59°; C3-C4-C5-Cl6 66°; C4-C5-C7-Cl8 -56° | 3.09 |
| 3 | C1-O2-C3-C4 -177°; O2-C3-C4-C5 -69°; C3-C4-C5-Cl6 -57°; C4-C5-C7-Cl8 66° | 4.35 |
| 4 | C1-O2-C3-C4 179°; O2-C3-C4-C5 175°; C3-C4-C5-Cl6 64°; C4-C5-C7-Cl8 67° | 5.40 |
| 5 | C1-O2-C3-C4 -79°; O2-C3-C4-C5 -69°; C3-C4-C5-Cl6 -62°; C4-C5-C7-Cl8 64° | 5.97 |